Geometry of NNc1nccc(NC(=O)c2nnon2)n1, C6H6N8O2 (computed, isolated molecules, Å, at the energy minimum)

Rotational constants (GHz): 1.577, 0.226, 0.198

22
NNc1nccc(NC(=O)c2nnon2)n1 C6H6N8O2
N 2.847 -2.929 -2.198
N 2.325 -1.683 -1.824
C 1.417 -1.553 -0.818
N 1.238 -2.594 0.000
C 0.368 -2.387 0.991
C -0.319 -1.203 1.190
C -0.049 -0.206 0.253
N -0.646 1.055 0.261
C -1.568 1.533 1.144
O -2.038 0.947 2.090
C -1.972 2.935 0.815
N -1.458 3.658 -0.241
N -2.006 4.784 -0.230
O -2.894 4.810 0.846
N -2.847 3.624 1.485
N 0.803 -0.363 -0.749
H 2.118 -3.626 -2.096
H 3.562 -3.177 -1.526
H 2.263 -1.007 -2.564
H 0.212 -3.221 1.663
H -1.015 -1.060 1.996
H -0.342 1.663 -0.486